Calculated geometry (gas phase, Å, at the energy minimum):

48
C19H25F3O
H -0.893 -0.361 -0.754
C 1.000 -0.661 0.212
H 0.627 -3.786 3.494
C 1.927 -3.214 1.860
H 0.424 -4.736 2.031
C -0.575 -2.669 0.438
H 1.305 1.388 -1.874
C 0.528 0.628 -1.980
C -1.493 2.148 -2.065
H 2.736 -3.887 2.148
C -1.449 2.259 -0.672
F 1.113 1.630 2.491
H -0.447 -1.845 2.433
H 2.835 -2.777 -0.058
C -3.234 3.896 -0.731
C 2.459 -0.255 0.002
H -0.258 1.634 -3.728
C -0.552 -2.825 1.958
H -2.292 3.200 1.060
H -0.775 -3.648 -0.007
C -0.457 1.462 0.136
H -0.897 1.184 1.095
H -3.964 4.402 -2.689
F -0.128 3.352 2.207
C 0.023 0.219 -0.599
C 1.871 -3.090 0.340
H 2.153 -2.241 2.306
H -1.258 0.330 -3.126
C 0.902 2.676 1.675
H -2.439 2.854 -3.852
H 1.671 -4.081 -0.080
O 0.701 2.320 0.410
H 0.770 -0.513 1.270
F 1.972 3.453 1.726
C 0.755 -2.149 -0.129
C 0.597 -3.722 2.406
C -0.625 1.167 -2.813
C -2.328 3.127 -0.018
H 0.708 -2.218 -1.223
H 0.979 -0.225 -2.487
C -2.407 2.933 -2.773
H 3.105 -0.739 0.732
H -1.409 -2.028 0.147
H -1.505 -3.231 2.298
H 2.590 0.819 0.105
H 2.809 -0.543 -0.991
H -3.906 4.562 -0.212
C -3.267 3.802 -2.120
SMILES: C[C@H](C1CCCCC1)[C@@H]1CCc2ccccc2[C@@H]1OC(F)(F)F

31
C10H19NO
H -2.171 -0.413 0.709
N 0.116 1.462 0.466
C -1.134 1.013 2.637
H -1.719 -0.956 3.225
H -0.025 -0.839 2.826
H -1.740 -2.038 1.169
H -0.788 -2.137 -2.857
C 1.113 0.697 -2.251
H -2.127 1.306 2.281
C -1.020 -0.506 2.519
C 0.747 0.164 0.237
H 0.334 1.430 -2.038
C 1.743 0.269 -0.926
C -0.232 -1.005 0.090
H 2.277 -0.679 -1.045
C 0.533 -0.449 -3.081
H 0.356 -1.929 0.182
H 1.338 -0.052 1.132
C -1.359 -1.018 1.119
H 0.645 -2.212 -1.837
H -1.082 1.309 3.689
O -0.893 -1.022 -1.172
H 1.856 1.221 -2.853
H -0.196 -0.049 -3.787
C -0.116 -1.539 -2.240
H 1.321 -0.920 -3.676
H 0.892 1.679 2.359
H -0.754 1.531 -0.046
H 2.481 1.013 -0.628
H -0.319 2.865 1.929
C -0.077 1.803 1.870
SMILES: C1CC[C@H]2OCCCC[C@H]2NC1